**Bonds broken and formed (computed, gas phase, 298.15 K, bond dissociation enthalpies in kcal/mol, machine-learned potential, ±0.4 kcal/mol)**

CC(=S)CF + O → CC(=S)CO + F; broken C-F in CC(=S)CF 93.2, O-H in O 118.6; formed C-O in CC(=S)CO 75.0, F-H in F 136.3; ΔH 211.8 - 211.3 = 0.5 kcal/mol